Calculated proton affinities of O=C1CC(O)CN1S (isolated molecules, 298.15 K, machine-learned potential, ±0.5 kcal/mol):

ion formed,atom,proton affinity (kcal/mol)
OC1CC(=[OH+])N(S)C1,O,212.8
O=C1CC([OH2+])CN1S,O,180.1